## Conformers, computed (gas phase, atoms numbered as in the SMILES, hydrogens last, from a machine-learned potential, ±0.1 kcal/mol)

### CC(=O)NC[C@@H](CO)[N+](=O)[O-]

| conformer | shape | energy above the lowest (kcal/mol) |
| --- | --- | --- |
| 1 | C1-C2-N4-C5 178°; C2-N4-C5-C6 92°; N4-C5-C6-C7 -56°; C5-C6-C7-O8 -60°; C6-C7-O8-H21 80°; hydrogen bond O8-H···O3 1.86 Å | 0.00 |
| 2 | C1-C2-N4-C5 177°; C2-N4-C5-C6 93°; N4-C5-C6-C7 -56°; C5-C6-C7-O8 -60°; C6-C7-O8-H21 80°; hydrogen bond O8-H···O3 1.86 Å | 0.02 |
| 3 | C1-C2-N4-C5 180°; C2-N4-C5-C6 93°; N4-C5-C6-C7 -73°; C5-C6-C7-O8 62°; C6-C7-O8-H21 -81°; hydrogen bond O8-H···O3 1.89 Å | 3.18 |
| 4 | C1-C2-N4-C5 -178°; C2-N4-C5-C6 72°; N4-C5-C6-C7 48°; C5-C6-C7-O8 42°; C6-C7-O8-H21 67°; hydrogen bond O8-H···O11 2.18 Å | 4.11 |
| 5 | C1-C2-N4-C5 175°; C2-N4-C5-C6 -73°; N4-C5-C6-C7 172°; C5-C6-C7-O8 56°; C6-C7-O8-H21 167° | 4.48 |

### CC(=O)NC[C@@H](N)CO

| conformer | shape | energy above the lowest (kcal/mol) |
| --- | --- | --- |
| 1 | C1-C2-N4-C5 -176°; C2-N4-C5-C6 -94°; N4-C5-C6-N7 -59°; C5-C6-N7-H17 60°; C5-C6-C8-O9 55°; hydrogen bond O9-H···O3 1.90 Å | 0.00 |
| 2 | C1-C2-N4-C5 180°; C2-N4-C5-C6 -80°; N4-C5-C6-N7 178°; C5-C6-N7-H17 -50°; C5-C6-C8-O9 -60°; hydrogen bond O9-H···N7 2.27 Å | 1.34 |
| 3 | C1-C2-N4-C5 174°; C2-N4-C5-C6 99°; N4-C5-C6-N7 -56°; C5-C6-N7-H17 50°; C5-C6-C8-O9 179°; hydrogen bond O9-H···N7 2.17 Å | 1.87 |
| 4 | C1-C2-N4-C5 179°; C2-N4-C5-C6 156°; N4-C5-C6-N7 55°; C5-C6-N7-H17 -177°; C5-C6-C8-O9 179° | 2.48 |
| 5 | C1-C2-N4-C5 179°; C2-N4-C5-C6 80°; N4-C5-C6-N7 61°; C5-C6-N7-H17 49°; C5-C6-C8-O9 180°; hydrogen bond O9-H···N7 2.20 Å | 2.71 |

### CC(=O)O[C@@H](CO)CBr

| conformer | shape | energy above the lowest (kcal/mol) |
| --- | --- | --- |
| 1 | C1-C2-O4-C5 -174°; C2-O4-C5-C6 -61°; O4-C5-C6-O7 94°; C5-C6-O7-H16 -58°; O4-C5-C8-Br9 58°; hydrogen bond O7-H···O3 1.89 Å | 0.00 |
| 2 | C1-C2-O4-C5 178°; C2-O4-C5-C6 67°; O4-C5-C6-O7 -102°; C5-C6-O7-H16 55°; O4-C5-C8-Br9 -69°; hydrogen bond O7-H···O3 1.96 Å | 0.14 |
| 3 | C1-C2-O4-C5 178°; C2-O4-C5-C6 161°; O4-C5-C6-O7 -177°; C5-C6-O7-H16 -172°; O4-C5-C8-Br9 -57° | 0.21 |
| 4 | C1-C2-O4-C5 177°; C2-O4-C5-C6 85°; O4-C5-C6-O7 -175°; C5-C6-O7-H16 77°; O4-C5-C8-Br9 70° | 0.36 |
| 5 | C1-C2-O4-C5 177°; C2-O4-C5-C6 70°; O4-C5-C6-O7 -98°; C5-C6-O7-H16 49°; O4-C5-C8-Br9 168°; hydrogen bond O7-H···O3 1.94 Å | 0.57 |

### CC(=O)O[C@@H](CO)CC1CCC1

| conformer | shape | energy above the lowest (kcal/mol) |
| --- | --- | --- |
| 1 | C1-C2-O4-C5 180°; C2-O4-C5-C6 139°; O4-C5-C6-O7 -60°; C5-C6-O7-H19 60°; O4-C5-C8-C9 69° | 0.00 |
| 2 | C1-C2-O4-C5 177°; C2-O4-C5-C6 70°; O4-C5-C6-O7 -98°; C5-C6-O7-H19 50°; O4-C5-C8-C9 163°; hydrogen bond O7-H···O3 1.93 Å | 0.22 |
| 3 | C1-C2-O4-C5 178°; C2-O4-C5-C6 91°; O4-C5-C6-O7 62°; C5-C6-O7-H19 -57°; O4-C5-C8-C9 65° | 0.28 |
| 4 | C1-C2-O4-C5 174°; C2-O4-C5-C6 71°; O4-C5-C6-O7 -96°; C5-C6-O7-H19 48°; O4-C5-C8-C9 -64°; hydrogen bond O7-H···O3 1.91 Å | 0.58 |
| 5 | C1-C2-O4-C5 179°; C2-O4-C5-C6 85°; O4-C5-C6-O7 -173°; C5-C6-O7-H19 75°; O4-C5-C8-C9 69° | 0.97 |